**Reaction thermochemistry (computed, gas phase, 298.15 K, ±2 to 5 kJ/mol)**

| reaction | type | ΔH (kJ/mol) | Gibbs energy of reaction (kJ/mol) | log10 K |
| --- | --- | --- | --- | --- |
| NCc1nccc(F)n1 + ClCl (chlorine) ⇌ NCc1nc(F)cc(Cl)n1 + Cl (hydrogen chloride) | chlorination of the aromatic ring | -126.1 | -124.4 | 21.8 |
| NCc1nccc(F)n1 + ClCl (chlorine) ⇌ NC(Cl)c1nccc(F)n1 + Cl (hydrogen chloride) | chlorination of a saturated carbon | -139.9 | -135.9 | 23.8 |
| CC(CO)CCC1CC1 ⇌ C=C(C)CCC1CC1 + O (water) | loss of water | 24.2 | -22.3 | 3.9 |
| CC(CO)CCC1CC1 + [H][H] (hydrogen) ⇌ CC(C)CCC(C)CO | opening of the three-membered ring with hydrogen | -156.2 | -121.2 | 21.2 |
| COCC(N)CCl ⇌ C=C(N)COC + Cl (hydrogen chloride) | loss of hydrogen chloride | 38.3 | -5.2 | 0.9 |
| COCC(N)CCl + O (water) ⇌ COCC(N)CO + Cl (hydrogen chloride) | exchange of chlorine for hydroxyl | 18.8 | 22.1 | -3.9 |
| C=Cc1c(SC(C)=O)cc(C(=O)OC(C)(C)C)c2ncsc12 + Cl (hydrogen chloride) ⇌ CC(=O)Sc1cc(C(=O)OC(C)(C)C)c2ncsc2c1C(C)Cl | addition of hydrogen chloride to the C=C bond | -61.3 | -13.8 | 2.4 |
| C=Cc1c(SC(C)=O)cc(C(=O)OC(C)(C)C)c2ncsc12 + O[N+](=O)[O-] (nitric acid) ⇌ C=Cc1c(SC(C)=O)c([N+](=O)[O-])c(C(=O)OC(C)(C)C)c2ncsc12 + O (water) | nitration of the aromatic ring with nitric acid | -93.4 | -85.7 | 15.0 |